**Bond dissociation enthalpies (calculated, isolated molecules, 298.15 K, some bonds left out, ±0.5 kcal/mol)**

**FC(F)C1(Cl)CSCOC1N=Cc1csnn1**

bond,radicals formed,bond dissociation enthalpy (kcal/mol)
C-Cl,FC(F)[C]1CSCOC1N=Cc1csnn1 + [Cl] (chlorine atom),83.2
C-C,F[CH]F + Cl[C]1CSCOC1N=Cc1csnn1,90.2
C-H,FC(F)C1(Cl)[CH]SCOC1N=Cc1csnn1 + [H] (hydrogen atom),92.6
C-H,FC(F)C1(Cl)CS[CH]OC1N=Cc1csnn1 + [H] (hydrogen atom),93.2
C-H,FC(F)C1(Cl)CSCOC1N=[C]c1csnn1 + [H] (hydrogen atom),103.3
C-H,F[C](F)C1(Cl)CSCOC1N=Cc1csnn1 + [H] (hydrogen atom),103.9
C-C,[CH]=NC1OCSCC1(Cl)C(F)F + [c]1csnn1,112.3
C-F,[F] (fluorine atom) + F[CH]C1(Cl)CSCOC1N=Cc1csnn1,119.1
C-H,FC(F)C1(Cl)CSCOC1N=Cc1[c]snn1 + [H] (hydrogen atom),119.8

**FC(F)C1(Oc2ccccc2)CC1**

bond,radicals formed,bond dissociation enthalpy (kcal/mol)
C-O,FC(F)[C]1CC1 + [O]c1ccccc1 (phenoxy radical),74.7
C-O,[O]C1(C(F)F)CC1 + [c]1ccccc1 (phenyl radical),88.7
C-C,F[CH]F + c1ccc(O[C]2CC2)cc1,98.3
C-H,F[C](F)C1(Oc2ccccc2)CC1 + [H] (hydrogen atom),101.5
C-H,FC(F)C1(Oc2ccccc2)[CH]C1 + [H] (hydrogen atom),109.9
C-H,FC(F)C1(Oc2[c]cccc2)CC1 + [H] (hydrogen atom),112.3
C-H,FC(F)C1(Oc2c[c]ccc2)CC1 + [H] (hydrogen atom),112.6
C-H,FC(F)C1(Oc2cc[c]cc2)CC1 + [H] (hydrogen atom),113.7
C-F,[F] (fluorine atom) + F[CH]C1(Oc2ccccc2)CC1,118.2

**FC(F)C12CCC1SC2**

bond,radicals formed,bond dissociation enthalpy (kcal/mol)
C-H,FC(F)C12[CH]SC1CC2 + [H] (hydrogen atom),93.2
C-H,FC(F)C12C[CH]C1SC2 + [H] (hydrogen atom),98.3
C-C,F[CH]F + C1CC2SC[C]12,98.9
C-H,F[C](F)C12CCC1SC2 + [H] (hydrogen atom),100.2
C-H,FC(F)C12CC[C]1SC2 + [H] (hydrogen atom),100.6
C-H,FC(F)C12[CH]CC1SC2 + [H] (hydrogen atom),101.0
C-F,[F] (fluorine atom) + F[CH]C12CCC1SC2,118.8

**FC(F)C12CCSCC(CCCc3ccccc3)C1CC2**

bond,radicals formed,bond dissociation enthalpy (kcal/mol)
C-C,[CH2]CC1CSCCC2(C(F)F)CCC12 + [CH2]c1ccccc1 (benzyl radical),77.5
C-C,FC(F)C12CCSC[CH]C1CC2 + [CH2]CCc1ccccc1,85.3
C-C,[CH2]C1CSCCC2(C(F)F)CCC12 + [CH2]Cc1ccccc1,90.6
C-H,FC(F)C12CCSCC(CC[CH]c3ccccc3)C1CC2 + [H] (hydrogen atom),90.8
C-C,F[CH]F + c1ccc(CCCC2CSCC[C]3CCC32)cc1,91.6
C-H,FC(F)C12CCSC[C](CCCc3ccccc3)C1CC2 + [H] (hydrogen atom),92.0
C-H,FC(F)C12C[CH]SCC(CCCc3ccccc3)C1CC2 + [H] (hydrogen atom),92.1
C-H,FC(F)C12CCS[CH]C(CCCc3ccccc3)C1CC2 + [H] (hydrogen atom),93.7
C-H,FC(F)C12CCSCC(CCCc3ccccc3)[C]1CC2 + [H] (hydrogen atom),94.2
C-H,FC(F)C12[CH]CSCC(CCCc3ccccc3)C1CC2 + [H] (hydrogen atom),96.1
C-H,FC(F)C12CCSCC(C[CH]Cc3ccccc3)C1CC2 + [H] (hydrogen atom),97.8
C-H,FC(F)C12CCSCC([CH]CCc3ccccc3)C1CC2 + [H] (hydrogen atom),97.9
C-H,FC(F)C12C[CH]C1C(CCCc1ccccc1)CSCC2 + [H] (hydrogen atom),100.0
C-H,FC(F)C12[CH]CC1C(CCCc1ccccc1)CSCC2 + [H] (hydrogen atom),100.8
C-H,F[C](F)C12CCSCC(CCCc3ccccc3)C1CC2 + [H] (hydrogen atom),101.3
C-C,[CH2]CCC1CSCCC2(C(F)F)CCC12 + [c]1ccccc1 (phenyl radical),103.5
C-H,FC(F)C12CCSCC(CCCc3[c]cccc3)C1CC2 + [H] (hydrogen atom),112.4
C-H,FC(F)C12CCSCC(CCCc3c[c]ccc3)C1CC2 + [H] (hydrogen atom),112.5
C-H,FC(F)C12CCSCC(CCCc3cc[c]cc3)C1CC2 + [H] (hydrogen atom),113.0
C-F,[F] (fluorine atom) + F[CH]C12CCSCC(CCCc3ccccc3)C1CC2,121.1

**FC(F)C1CC(S)CN1**

bond,radicals formed,bond dissociation enthalpy (kcal/mol)
C-S,FC(F)C1C[CH]CN1 + [SH] (sulfanyl radical),72.5
S-H,FC(F)C1CC([S])CN1 + [H] (hydrogen atom),86.8
C-C,F[CH]F + SC1C[CH]NC1,88.5
C-H,FC(F)C1CC(S)[CH]N1 + [H] (hydrogen atom),90.1
C-H,FC(F)[C]1CC(S)CN1 + [H] (hydrogen atom),90.7
C-H,FC(F)C1C[C](S)CN1 + [H] (hydrogen atom),92.6
N-H,FC(F)C1CC(S)C[N]1 + [H] (hydrogen atom),94.5
C-H,FC(F)C1[CH]C(S)CN1 + [H] (hydrogen atom),96.6
C-H,F[C](F)C1CC(S)CN1 + [H] (hydrogen atom),102.6
C-F,[F] (fluorine atom) + F[CH]C1CC(S)CN1,122.6

**FC(F)C1CC2OCCC21**

bond,radicals formed,bond dissociation enthalpy (kcal/mol)
C-H,FC(F)C1CC2O[CH]CC21 + [H] (hydrogen atom),94.5
C-C,F[CH]F + [CH]1CC2OCCC12,96.2
C-H,FC(F)C1CC2OC[CH]C21 + [H] (hydrogen atom),99.2
C-H,FC(F)C1C[C]2OCCC21 + [H] (hydrogen atom),100.1
C-H,FC(F)[C]1CC2OCCC12 + [H] (hydrogen atom),100.3
C-H,F[C](F)C1CC2OCCC21 + [H] (hydrogen atom),101.8
C-H,FC(F)C1[CH]C2OCCC21 + [H] (hydrogen atom),102.9
C-H,FC(F)C1CC2OCC[C]21 + [H] (hydrogen atom),104.1
C-F,[F] (fluorine atom) + F[CH]C1CC2OCCC12,120.8